# Conformers of COCOC(=O)CON=O, calculated (isolated molecules, atoms numbered as in the SMILES, hydrogens last, ±0.1 kcal/mol)

conformer: shape | ΔE (kcal/mol)
1: C1-O2-C3-O4 -67°; O2-C3-O4-C5 -86°; C3-O4-C5-O6 -6°; O4-C5-C7-O8 15°; C5-C7-O8-N9 -85° | 0.00
2: C1-O2-C3-O4 -71°; O2-C3-O4-C5 178°; C3-O4-C5-O6 1°; O4-C5-C7-O8 -171°; C5-C7-O8-N9 -79° | 0.16
3: C1-O2-C3-O4 71°; O2-C3-O4-C5 173°; C3-O4-C5-O6 2°; O4-C5-C7-O8 -170°; C5-C7-O8-N9 -79° | 0.16
4: C1-O2-C3-O4 -74°; O2-C3-O4-C5 103°; C3-O4-C5-O6 1°; O4-C5-C7-O8 25°; C5-C7-O8-N9 -92° | 0.33
5: C1-O2-C3-O4 70°; O2-C3-O4-C5 176°; C3-O4-C5-O6 0°; O4-C5-C7-O8 15°; C5-C7-O8-N9 -85° | 0.50